**Calculated bond dissociation enthalpy by substituent (isolated molecules, 298.15 K, ±2 kJ/mol)**

substituent      molecule           product                     bond dissociation enthalpy (kJ/mol)
tert-butyl       CC(CS)CC(C)(C)C    CC([CH]S)CC(C)(C)C + [H]    391.0
methyl           CCC(C)CS           CCC(C)[CH]S + [H]           392.1
isopropyl        CC(C)CC(C)CS       CC(C)CC(C)[CH]S + [H]       392.1
methoxycarbonyl  COC(=O)CC(C)CS     COC(=O)CC(C)[CH]S + [H]     392.7
benzyl           CC(CS)CCc1ccccc1   CC([CH]S)CCc1ccccc1 + [H]   394.6
bromo            CC(CS)CBr          CC([CH]S)CBr + [H]          395.1
methylsulfonyl   CC(CS)CS(C)(=O)=O  CC([CH]S)CS(C)(=O)=O + [H]  398.4
chloro           CC(CS)CCl          CC([CH]S)CCl + [H]          399.0

substituent     molecule               product                        bond dissociation enthalpy (kJ/mol)
carbamoyl       NC(=O)n1ccc(=O)cc1     NC(=O)n1[c]cc(=O)cc1 + [H]     455.0
tert-butyl      CC(C)(C)n1ccc(=O)cc1   CC(C)(C)n1[c]cc(=O)cc1 + [H]   456.7
cyclobutyl      O=c1ccn(C2CCC2)cc1     O=c1c[c]n(C2CCC2)cc1 + [H]     463.5
phenyl          O=c1ccn(-c2ccccc2)cc1  O=c1c[c]n(-c2ccccc2)cc1 + [H]  467.7
difluoromethyl  O=c1ccn(C(F)F)cc1      O=c1c[c]n(C(F)F)cc1 + [H]      468.7
2-thienyl       O=c1ccn(-c2cccs2)cc1   O=c1c[c]n(-c2cccs2)cc1 + [H]   470.7
hydroxy         O=c1ccn(O)cc1          O=c1c[c]n(O)cc1 + [H]          472.5
propynyl        CC#Cn1ccc(=O)cc1       CC#Cn1[c]cc(=O)cc1 + [H]       474.9

substituent      molecule                  product                           bond dissociation enthalpy (kJ/mol)
vinyl            C=CC(C)CNC(C)=O           C=C[CH]CNC(C)=O + [CH3]           322.8
ethynyl          C#CC(C)CNC(C)=O           C#C[CH]CNC(C)=O + [CH3]           336.6
phenyl           CC(=O)NCC(C)c1ccccc1      CC(=O)NC[CH]c1ccccc1 + [CH3]      342.6
methoxycarbonyl  COC(=O)C(C)CNC(C)=O       COC(=O)[CH]CNC(C)=O + [CH3]       359.5
isopropyl        CC(=O)NCC(C)C(C)C         CC(=O)NC[CH]C(C)C + [CH3]         367.9
nitro            CC(=O)NCC(C)[N+](=O)[O-]  CC(=O)NC[CH][N+](=O)[O-] + [CH3]  378.6
hydroxymethyl    CC(=O)NCC(C)CO            CC(=O)NC[CH]CO + [CH3]            379.5
methylsulfonyl   CC(=O)NCC(C)S(C)(=O)=O    CC(=O)NC[CH]S(C)(=O)=O + [CH3]    387.5